**Bonds broken and formed, computed (gas phase, 298.15 K, bond dissociation enthalpies in kJ/mol, from a machine-learned potential, ±2 kJ/mol)**

CC(C)c1cccc(NC(=O)CN)c1 + Cl -> NCC(=O)Nc1cccc(Cl)c1 + CCC; broken C-C in CC(C)c1cccc(NC(=O)CN)c1 422.4, Cl-H in Cl 431.1; formed C-Cl in NCC(=O)Nc1cccc(Cl)c1 405.0, C-H in CCC 411.8; ΔH 853.5 - 816.8 = 36.7 kJ/mol

C#CCCC(=C)O + N -> C#CN + C=C(O)CC; broken C-C in C#CCCC(=C)O 525.1, N-H in N 448.6; formed C-N in C#CN 505.5, C-H in C=C(O)CC 426.8; ΔH 973.7 - 932.3 = 41.4 kJ/mol

C=CNC(C=C)CCl + [H][H] -> C=CCNC=C + CCl; broken C-C in C=CNC(C=C)CCl 280.5, H-H in [H][H] 435.4; formed C-H in C=CCNC=C 325.2, C-H in CCl 414.8; ΔH 715.9 - 740.0 = -24.1 kJ/mol

COC1CCCC1F + Cl -> CCl + OC1CCCC1F; broken C-O in COC1CCCC1F 347.5, Cl-H in Cl 431.1; formed C-Cl in CCl 349.7, O-H in OC1CCCC1F 441.7; ΔH 778.6 - 791.4 = -12.8 kJ/mol